# Computed conformers (gas phase, atoms numbered as in the SMILES, hydrogens last, ±0.1 kcal/mol)

## C=C/C=C(/C=O)CN

{"conformer": "1", "shape": "C1-C2-C3-C4 -180°; C3-C4-C5-O6 -178°; C3-C4-C7-N8 110°; C4-C7-N8-H16 63°", "energy_above_the_lowest_kcal_per_mol": 0.00}
{"conformer": "2", "shape": "C1-C2-C3-C4 -180°; C3-C4-C5-O6 179°; C3-C4-C7-N8 -111°; C4-C7-N8-H16 176°", "energy_above_the_lowest_kcal_per_mol": 0.69}
{"conformer": "3", "shape": "C1-C2-C3-C4 -179°; C3-C4-C5-O6 176°; C3-C4-C7-N8 85°; C4-C7-N8-H16 -68°", "energy_above_the_lowest_kcal_per_mol": 2.04}
{"conformer": "4", "shape": "C1-C2-C3-C4 36°; C3-C4-C5-O6 174°; C3-C4-C7-N8 -94°; C4-C7-N8-H16 -63°", "energy_above_the_lowest_kcal_per_mol": 2.58}
{"conformer": "5", "shape": "C1-C2-C3-C4 -179°; C3-C4-C5-O6 -1°; C3-C4-C7-N8 111°; C4-C7-N8-H16 175°", "energy_above_the_lowest_kcal_per_mol": 3.22}

## CCc1ccc2cc(C(C)C)oc2c1

{"conformer": "1", "shape": "C1-C2-C3-C4 83°; C7-C8-C9-C10 119°", "energy_above_the_lowest_kcal_per_mol": 0.00}
{"conformer": "2", "shape": "C1-C2-C3-C4 -81°; C7-C8-C9-C10 -120°", "energy_above_the_lowest_kcal_per_mol": 0.29}
{"conformer": "3", "shape": "C1-C2-C3-C4 85°; C7-C8-C9-C10 -117°", "energy_above_the_lowest_kcal_per_mol": 0.29}
{"conformer": "4", "shape": "C1-C2-C3-C4 88°; C7-C8-C9-C10 62°", "energy_above_the_lowest_kcal_per_mol": 1.71}

## CC(C)(C)ONCOC(=O)c1c(Br)nnc2sccc12

{"conformer": "1", "shape": "C1-C2-O5-N6 61°; C2-O5-N6-C7 125°; O5-N6-C7-O8 52°; N6-C7-O8-C9 68°; C7-O8-C9-O10 5°", "energy_above_the_lowest_kcal_per_mol": 0.00}
{"conformer": "2", "shape": "C1-C2-O5-N6 179°; C2-O5-N6-C7 126°; O5-N6-C7-O8 53°; N6-C7-O8-C9 65°; C7-O8-C9-O10 -2°; hydrogen bond N6-H···O10 2.28 Å", "energy_above_the_lowest_kcal_per_mol": 1.70}
{"conformer": "3", "shape": "C1-C2-O5-N6 61°; C2-O5-N6-C7 129°; O5-N6-C7-O8 55°; N6-C7-O8-C9 67°; C7-O8-C9-O10 4°", "energy_above_the_lowest_kcal_per_mol": 2.37}
{"conformer": "4", "shape": "C1-C2-O5-N6 -62°; C2-O5-N6-C7 -127°; O5-N6-C7-O8 -62°; N6-C7-O8-C9 165°; C7-O8-C9-O10 6°", "energy_above_the_lowest_kcal_per_mol": 2.87}

## NCC(=C=O)CO

{"conformer": "1", "shape": "H8-N1-C2-C3 -72°; N1-C2-C3-C4 116°; C2-C3-C6-O7 69°; C3-C6-O7-H14 -46°; hydrogen bond O7-H···N1 2.08 Å", "energy_above_the_lowest_kcal_per_mol": 0.00}
{"conformer": "2", "shape": "H8-N1-C2-C3 -65°; N1-C2-C3-C4 109°; C2-C3-C6-O7 66°; C3-C6-O7-H14 62°", "energy_above_the_lowest_kcal_per_mol": 2.16}
{"conformer": "3", "shape": "H8-N1-C2-C3 72°; N1-C2-C3-C4 -113°; C2-C3-C6-O7 68°; C3-C6-O7-H14 61°", "energy_above_the_lowest_kcal_per_mol": 2.43}
{"conformer": "4", "shape": "H8-N1-C2-C3 62°; N1-C2-C3-C4 103°; C2-C3-C6-O7 63°; C3-C6-O7-H14 55°", "energy_above_the_lowest_kcal_per_mol": 2.53}
{"conformer": "5", "shape": "H8-N1-C2-C3 -58°; N1-C2-C3-C4 0°; C2-C3-C6-O7 66°; C3-C6-O7-H14 60°", "energy_above_the_lowest_kcal_per_mol": 3.48}

## C[Si](C)(C)CCCc1ccncc1

{"conformer": "1", "shape": "C1-Si2-C5-C6 -59°; Si2-C5-C6-C7 180°; C5-C6-C7-C8 63°; C6-C7-C8-C9 74°", "energy_above_the_lowest_kcal_per_mol": 0.00}
{"conformer": "2", "shape": "C1-Si2-C5-C6 57°; Si2-C5-C6-C7 178°; C5-C6-C7-C8 -64°; C6-C7-C8-C9 102°", "energy_above_the_lowest_kcal_per_mol": 0.01}
{"conformer": "3", "shape": "C1-Si2-C5-C6 60°; Si2-C5-C6-C7 180°; C5-C6-C7-C8 180°; C6-C7-C8-C9 89°", "energy_above_the_lowest_kcal_per_mol": 0.11}
{"conformer": "4", "shape": "C1-Si2-C5-C6 -64°; Si2-C5-C6-C7 179°; C5-C6-C7-C8 178°; C6-C7-C8-C9 -93°", "energy_above_the_lowest_kcal_per_mol": 0.14}
{"conformer": "5", "shape": "C1-Si2-C5-C6 -42°; Si2-C5-C6-C7 -71°; C5-C6-C7-C8 -62°; C6-C7-C8-C9 119°", "energy_above_the_lowest_kcal_per_mol": 1.05}

## O=C1CC[C@@H]([C@@H]2CO2)N1

{"conformer": "1", "shape": "C4-C5-C6-C7 -99°", "energy_above_the_lowest_kcal_per_mol": 0.00}
{"conformer": "2", "shape": "C4-C5-C6-C7 -103°", "energy_above_the_lowest_kcal_per_mol": 0.48}
{"conformer": "3", "shape": "C4-C5-C6-C7 131°", "energy_above_the_lowest_kcal_per_mol": 0.49}
{"conformer": "4", "shape": "C4-C5-C6-C7 19°", "energy_above_the_lowest_kcal_per_mol": 1.57}